Geometry, computed (gas phase, Å, at the energy minimum)

20
C5H11NO3
C -0.2556 1.8571 -1.0139
H 1.0673 1.0427 0.4807
O 0.6180 -3.7062 0.6953
H -1.3008 1.7335 -1.3023
H -1.9165 1.2514 1.1096
H -1.1018 -2.8199 -0.0110
C 0.0141 0.9915 0.2033
H -0.1271 2.8992 -0.7190
H 1.1478 -3.2456 1.3574
C -0.8655 1.3389 1.3830
N 0.5762 1.5944 -2.1754
O 1.0912 -1.1738 1.3990
H -0.6590 0.6799 2.2226
H 1.5520 1.7492 -1.9581
H 0.4850 0.6267 -2.4537
H -0.6731 2.3640 1.6969
C 0.3419 -1.3397 0.4670
C -0.0164 -2.7095 -0.0549
O -0.2570 -0.3707 -0.2211
H 0.2793 -2.7632 -1.1052
SMILES: C[C@H](CN)OC(=O)CO

27
C7H16NO2P
P 2.1740 -1.8746 -0.6772
H -1.8302 2.5812 -0.6767
H 0.6999 -2.2153 1.2121
C -0.5411 -1.2168 -0.2120
H -0.2040 2.2959 -0.0523
H -0.1702 1.2082 2.6943
H 3.3082 0.2447 -0.8219
H -1.1108 2.3638 3.3425
H 1.5611 0.5234 -0.7101
C 2.3873 -0.0827 -0.3398
C -1.6369 0.7804 0.4591
H 1.3765 -2.7865 -2.7797
C -2.0024 1.3336 1.8215
H 2.5428 -1.4863 -3.0211
C 0.5311 -2.1982 0.1373
H 0.8525 -1.1032 -2.6154
C -1.0762 1.8167 -0.4899
H 0.2153 -3.1868 -0.1919
O -0.6477 -0.2481 0.7175
C 1.6746 -1.7958 -2.4392
H 2.4914 0.0818 0.7320
O -1.2144 -1.2590 -1.2133
N -0.8405 1.9319 2.4701
H -2.7537 2.1101 1.6734
H -2.5064 0.2953 0.0173
H -0.8148 1.3567 -1.4402
H -2.4656 0.5297 2.4037
SMILES: C[C@H](CN)OC(=O)CP(C)C

25
C8H14O3
H 4.0267 -0.2372 -0.6050
H 1.5624 -0.5883 -2.4451
C 1.9240 -0.5489 -0.3378
C 1.6593 -1.3034 -1.6215
O 0.7252 0.2341 -0.1332
H -1.3085 1.0890 2.2275
C -1.9384 0.7660 0.1963
H -1.7141 1.0295 -0.8270
C 3.1313 0.3554 -0.4197
H -0.7297 2.2994 1.0958
H -2.8284 -1.1730 -0.4524
H -4.1180 0.9697 -0.1832
C -0.9323 1.2325 1.2156
O 1.0678 0.2141 2.0907
O 0.5145 -2.1242 -1.5230
C -2.6139 -0.5594 0.4095
H 2.5019 -1.9590 -1.8346
H 3.2645 0.8947 0.5148
H 3.0146 1.0724 -1.2315
H -3.6540 1.0195 1.5759
H -2.3602 -1.1065 1.3062
H 2.0108 -1.2452 0.4945
C -3.3892 0.7215 0.5722
C 0.3894 0.5085 1.1413
H -0.2059 -1.5609 -1.2264
SMILES: C[C@H](CO)OC(=O)CC1CC1

29
C12H13NO3
C -0.2896 -1.2500 -1.2102
C 0.7308 -1.2593 1.0263
H -0.4401 2.1913 -1.1489
O 0.3813 -1.3734 -2.2010
C -0.3969 1.6712 -2.1054
C 2.1015 -1.1163 0.8060
C -0.1075 -2.0543 0.0560
O -3.8331 0.1224 -2.0428
H -0.5657 2.3943 -2.9025
H 0.3912 -2.9816 -0.2141
C -1.4515 0.5896 -2.1613
H -1.3910 0.0215 -3.0881
C -2.8492 1.1318 -1.9717
H -0.9165 -0.7238 2.2913
C 3.0790 1.0723 3.6484
C 0.9133 0.1422 2.9861
H -3.6249 -0.5239 -1.3644
H -1.0787 -2.2757 0.4931
C 0.1462 -0.6224 2.1187
H 2.5573 -1.6005 -0.0471
H 0.4610 0.6325 3.8356
H -3.0666 1.8374 -2.7714
C 2.2826 0.2785 2.7577
C 2.8782 -0.3527 1.6636
O -1.2656 -0.3392 -1.0616
H 3.9390 -0.2414 1.4937
H 0.5949 1.2457 -2.2342
N 3.7196 1.7162 4.3667
H -2.8989 1.6680 -1.0185
SMILES: C[C@H](CO)OC(=O)Cc1ccc(C#N)cc1

28
C11H13FO3
H -1.8998 -1.7099 0.1467
O -1.6796 0.9785 1.7699
H 0.1731 3.2452 -1.9466
H -0.5627 2.4965 0.3134
C -1.3176 -1.2637 0.9515
H -2.7652 2.2399 -1.7954
C 0.9632 -1.6160 1.9521
H -2.2184 3.7628 -1.0784
H 2.9689 -1.8960 2.7095
H -3.0153 2.5538 -0.0686
H 0.0303 -2.1136 -1.2610
C -2.3336 2.6936 -0.9038
H -0.4389 1.7323 -2.6302
C 0.6685 -2.0640 -0.3888
H 2.4455 -2.6956 -1.4486
C 2.3117 -1.9374 1.8541
C -0.9907 2.0746 -0.5946
H 1.0902 0.7049 -1.1741
O 1.2456 1.6211 -1.4208
C 2.8109 -2.3183 0.6221
C -1.4215 0.2398 0.8563
C 2.0153 -2.3889 -0.5069
H 0.5566 -1.3074 2.9059
O -1.1335 0.6487 -0.3911
C 0.1291 -1.6766 0.8369
H -1.7376 -1.5638 1.9075
C -0.0056 2.1922 -1.7357
F 4.1111 -2.6330 0.5186
SMILES: C[C@H](CO)OC(=O)Cc1ccc(F)cc1